Computed geometry of CS[C@@H]1C[C@@H](CCO)[C@@H](N)S[C@H]1C, C9H19NOS2 (gas phase, Å, at the energy minimum)

Rotational constants (GHz): 0.716, 0.558, 0.380

32
CS[C@@H]1C[C@@H](CCO)[C@@H](N)S[C@H]1C
C 1.8111 1.9724 -1.9607
S 2.4073 0.5019 -1.1071
C 0.9403 -0.5650 -1.2612
C -0.3168 0.0400 -0.6393
C -0.1937 0.2968 0.8570
C -1.3915 1.0724 1.4058
C -1.5694 2.4568 0.7994
O -0.3816 3.2351 0.8134
C -0.0050 -1.0034 1.6406
N -1.1931 -1.8551 1.5502
S 1.4733 -1.9068 1.1168
C 1.2822 -1.9444 -0.6929
C 0.3064 -3.0156 -1.1668
H 2.6800 2.6047 -2.1283
H 1.0910 2.5196 -1.3557
H 1.3787 1.7105 -2.9255
H 0.7679 -0.6940 -2.3338
H -1.1603 -0.6303 -0.8228
H -0.5371 0.9742 -1.1545
H 0.7047 0.8939 1.0238
H -1.2788 1.1735 2.4917
H -2.3175 0.5162 1.2323
H -2.3791 2.9801 1.3152
H -1.8500 2.3841 -0.2493
H -0.0965 3.3367 1.7236
H 0.2445 -0.7388 2.6759
H -0.9722 -2.7709 1.9190
H -1.9390 -1.4745 2.1206
H 2.2866 -2.2096 -1.0307
H -0.6999 -2.8180 -0.8053
H 0.6135 -3.9908 -0.7936
H 0.2940 -3.0515 -2.2580